Isomers (calculated, gas phase, 298.15 K, ±0.012 eV)

**C10H13F6NO**

isomer: relative enthalpy (eV)
- CC(=O)N[C@@H]1CC[C@@H](C(F)(F)F)C[C@H]1C(F)(F)F: 0.000
- CC(=O)N[C@@H]1CC[C@H](C(F)(F)F)C[C@@H]1C(F)(F)F: 0.016
- CC(=O)N[C@@H]1CC[C@@H](C(F)(F)F)C[C@@H]1C(F)(F)F: 0.046
- CC(=O)N[C@@H]1CC[C@H](C(F)(F)F)C[C@H]1C(F)(F)F: 0.101

**C6H10O**

- OC/C=C/C1CC1: 0.000
- OC/C=C\C1CC1: 0.044

**C11H16FN3OS**

- CO[C@@]1(CNc2ncccn2)CC[C@H](F)SC1: 0.000
- CO[C@@]1(CNc2ncccn2)CC[C@@H](F)SC1: 0.132